## Bonds broken and formed (computed, isolated molecules, 298.15 K, bond dissociation enthalpies in kcal/mol, from a machine-learned potential, ±0.5 kcal/mol)

C=C(C1CC1)S(C)(=O)=O + [H][H] → C1CC1 + C=CS(C)(=O)=O: ΔH -3.1 kcal/mol
  broken: C-C in C=C(C1CC1)S(C)(=O)=O 112.7, H-H in [H][H] 104.1
  formed: C-H in C1CC1 108.7, C-H in C=CS(C)(=O)=O 111.2